Calculated positions (nm), relaxed molecules. Atoms in the order of the SMILES, hydrogens last

FC(F)C=C(C1CC1)C1CC1

23
FC(F)C=C(C1CC1)C1CC1
F 0.2421 0.1830 0.2104
C 0.1510 0.0820 0.2244
F 0.1074 0.0878 0.3534
C 0.0357 0.1011 0.1328
C 0.0185 0.0377 0.0160
C 0.1195 -0.0562 -0.0391
C 0.1278 -0.0853 -0.1872
C 0.0785 -0.1912 -0.0940
C -0.1045 0.0610 -0.0646
C -0.2328 0.1072 -0.0021
C -0.2216 -0.0337 -0.0526
H 0.2043 -0.0120 0.2123
H -0.0373 0.1728 0.1676
H 0.2154 -0.0549 0.0103
H 0.2267 -0.0956 -0.2290
H 0.0555 -0.0386 -0.2521
H 0.1432 -0.2747 -0.0720
H -0.0270 -0.2136 -0.0959
H -0.0862 0.0983 -0.1645
H -0.2354 0.1209 0.1048
H -0.2929 0.1767 -0.0584
H -0.2136 -0.1114 0.0219
H -0.2746 -0.0613 -0.1425

Bonds of each atom but hydrogen, with their lengths:
F1: C2 0.1367
C2: F1 0.1367, F3 0.1363, C4 0.1485, H12 0.1087
F3: C2 0.1363
C4: C2 0.1485, C5 0.1340, H13 0.1081
C5: C4 0.1340, C6 0.1485, C9 0.1489
C6: C5 0.1485, C7 0.1512, C8 0.1514, H14 0.1079
C7: C6 0.1512, C8 0.1494, H15 0.1079, H16 0.1078
C8: C6 0.1514, C7 0.1494, H17 0.1079, H18 0.1079
C9: C5 0.1489, C10 0.1500, C11 0.1511, H19 0.1082
C10: C9 0.1500, C11 0.1501, H20 0.1078, H21 0.1078
C11: C9 0.1511, C10 0.1501, H22 0.1079, H23 0.1079

Double bond: C4=C5

C=CCN/C=C/NC(C)=O

22
C=CCN/C=C/NC(C)=O
C -0.3280 -0.2180 0.2174
C -0.3087 -0.1051 0.1496
C -0.1749 -0.0598 0.1006
N -0.1780 -0.0424 -0.0435
C -0.0593 -0.0046 -0.1062
C 0.0514 0.0377 -0.0438
N 0.1636 0.0845 -0.1139
C 0.2768 0.1259 -0.0501
C 0.3890 0.1710 -0.1403
O 0.2872 0.1260 0.0713
H -0.2454 -0.2839 0.2409
H -0.4261 -0.2471 0.2520
H -0.3925 -0.0403 0.1266
H -0.0973 -0.1307 0.1321
H -0.1502 0.0370 0.1450
H -0.2235 -0.1193 -0.0902
H -0.0640 -0.0062 -0.2145
H 0.0635 0.0414 0.0631
H 0.1611 0.0874 -0.2140
H 0.4220 0.2694 -0.1081
H 0.4725 0.1023 -0.1285
H 0.3607 0.1750 -0.2453

Bonds of each atom but hydrogen, with their lengths:
C1: C2 0.1331, H11 0.1082, H12 0.1080
C2: C1 0.1331, C3 0.1495, H13 0.1084
C3: C2 0.1495, N4 0.1452, H14 0.1097, H15 0.1093
N4: C3 0.1452, C5 0.1395, H16 0.1008
C5: N4 0.1395, C6 0.1339, H17 0.1084
C6: C5 0.1339, N7 0.1403, H18 0.1076
N7: C6 0.1403, C8 0.1364, H19 0.1002
C8: N7 0.1364, C9 0.1509, O10 0.1218
C9: C8 0.1509, H20 0.1087, H21 0.1088, H22 0.1088
O10: C8 0.1218

Double bonds: C1=C2, C5=C6, C8=O10

C5=C6 E: N4 and N7 on opposite sides